**Reaction enthalpies from bond strengths, calculated (isolated molecules, 298.15 K, bond dissociation enthalpies in kcal/mol, ±0.5 kcal/mol)**

COCC(=O)OCSC + CCl → CSCOC(C)=O + COCCl: ΔH -7.0 kcal/mol
  broken: C-C in COCC(=O)OCSC 86.9, C-Cl in CCl 83.6
  formed: C-C in CSCOC(C)=O 94.1, C-Cl in COCCl 83.4

CC(=O)OCC(C)CS + Br → CC(=O)OCBr + CCCS: ΔH 10.9 kcal/mol
  broken: C-C in CC(=O)OCC(C)CS 87.5, Br-H in Br 87.2
  formed: C-Br in CC(=O)OCBr 66.2, C-H in CCCS 97.6